Bond dissociation enthalpies, computed (isolated molecules, 298.15 K, from a machine-learned potential, ±2 kJ/mol)

FC(F)(F)c1cc(Br)nc(C(F)(F)F)c1

bond: radicals formed | bond dissociation enthalpy (kJ/mol)
C-F: F[C](F)c1cc(C(F)(F)F)cc(Br)n1 + [F] | 491.2
C-H: FC(F)(F)c1[c]c(C(F)(F)F)nc(Br)c1 + [H] | 489.0
C-F: [F] + F[C](F)c1cc(Br)nc(C(F)(F)F)c1 | 489.0
C-H: FC(F)(F)c1[c]c(Br)nc(C(F)(F)F)c1 + [H] | 487.2
C-C: F[C](F)F + FC(F)(F)c1c[c]cc(Br)n1 | 449.4
C-C: FC(F)(F)c1c[c]nc(Br)c1 + F[C](F)F | 434.9
C-Br: FC(F)(F)c1c[c]nc(C(F)(F)F)c1 + [Br] | 323.4

FC(F)(F)c1cc(Cl)cc(S)n1

C-F: [F] + F[C](F)c1cc(Cl)cc(S)n1 | 490.9
C-H: FC(F)(F)c1[c]c(Cl)cc(S)n1 + [H] | 489.6
C-H: FC(F)(F)c1cc(Cl)[c]c(S)n1 + [H] | 481.1
C-C: F[C](F)F + Sc1cc(Cl)c[c]n1 | 431.6
C-Cl: FC(F)(F)c1c[c]cc(S)n1 + [Cl] | 397.5
S-H: FC(F)(F)c1cc(Cl)cc([S])n1 + [H] | 363.9
C-S: FC(F)(F)c1cc(Cl)c[c]n1 + [SH] | 355.3

Fc1cc(-c2ccccc2)cc(S)n1

C-F: [F] + Sc1cc(-c2ccccc2)c[c]n1 | 529.7
C-C: Fc1c[c]cc(S)n1 + [c]1ccccc1 | 497.1
C-H: Fc1[c]c(-c2ccccc2)cc(S)n1 + [H] | 485.0
C-H: Fc1cc(-c2ccccc2)[c]c(S)n1 + [H] | 480.8
C-H: Fc1cc(-c2cc[c]cc2)cc(S)n1 + [H] | 473.3
C-H: Fc1cc(-c2c[c]ccc2)cc(S)n1 + [H] | 472.5
C-H: Fc1cc(-c2[c]cccc2)cc(S)n1 + [H] | 471.7
C-S: Fc1cc(-c2ccccc2)c[c]n1 + [SH] | 360.6
S-H: Fc1cc(-c2ccccc2)cc([S])n1 + [H] | 359.8

Fc1cc(Br)cc(C(F)(F)F)n1

C-F: F[C](F)c1cc(Br)cc(F)n1 + [F] | 533.8
C-F: [F] + FC(F)(F)c1cc(Br)c[c]n1 | 526.6
C-H: Fc1cc(Br)[c]c(C(F)(F)F)n1 + [H] | 490.6
C-H: Fc1[c]c(Br)cc(C(F)(F)F)n1 + [H] | 489.3
C-C: Fc1cc(Br)c[c]n1 + F[C](F)F | 435.5
C-Br: Fc1c[c]cc(C(F)(F)F)n1 + [Br] | 339.6

N#Cc1cc(C(F)(F)F)cc(C(N)=O)n1

C-C: [C]#N + NC(=O)c1cc(C(F)(F)F)c[c]n1 | 524.6
C-H: N#Cc1cc(C(F)(F)F)[c]c(C(N)=O)n1 + [H] | 493.6
N-H: N#Cc1cc(C(F)(F)F)cc(C([NH])=O)n1 + [H] | 492.8
C-H: N#Cc1[c]c(C(F)(F)F)cc(C(N)=O)n1 + [H] | 488.8
C-F: N#Cc1cc([C](F)F)cc(C(N)=O)n1 + [F] | 487.6
C-C: N#Cc1c[c]cc(C(N)=O)n1 + F[C](F)F | 448.3
C-N: N#Cc1cc(C(F)(F)F)cc([C]=O)n1 + [NH2] | 446.4
C-C: N#Cc1cc(C(F)(F)F)c[c]n1 + N[C]=O | 420.2

N#Cc1cc(CN)cc(-c2ccccc2)n1

C-C: [C]#N + NCc1c[c]nc(-c2ccccc2)c1 | 528.9
C-C: N#Cc1cc(CN)c[c]n1 + [c]1ccccc1 | 482.9
C-H: N#Cc1[c]c(CN)cc(-c2ccccc2)n1 + [H] | 480.4
C-H: N#Cc1cc(CN)cc(-c2cc[c]cc2)n1 + [H] | 472.5
C-H: N#Cc1cc(CN)cc(-c2c[c]ccc2)n1 + [H] | 471.7
C-H: N#Cc1cc(CN)[c]c(-c2ccccc2)n1 + [H] | 469.3
C-H: N#Cc1cc(CN)cc(-c2[c]cccc2)n1 + [H] | 466.2
N-H: N#Cc1cc(C[NH])cc(-c2ccccc2)n1 + [H] | 419.0
C-C: N#Cc1c[c]cc(-c2ccccc2)n1 + [CH2]N | 405.0
C-H: N#Cc1cc([CH]N)cc(-c2ccccc2)n1 + [H] | 329.5
C-N: [CH2]c1cc(C#N)nc(-c2ccccc2)c1 + [NH2] | 313.3